## Conformers of C=CCO/C=C\Cc1ccccc1 (computed, gas phase, atoms numbered as in the SMILES, hydrogens last, ±0.4 kJ/mol)

conformer  shape                                                                                        energy above the lowest (kJ/mol)
1          C1-C2-C3-O4 1°; C2-C3-O4-C5 78°; C3-O4-C5-C6 -179°; C5-C6-C7-C8 95°; C6-C7-C8-C9 100°        0.0
2          C1-C2-C3-O4 124°; C2-C3-O4-C5 -70°; C3-O4-C5-C6 -172°; C5-C6-C7-C8 -123°; C6-C7-C8-C9 -106°  3.1
3          C1-C2-C3-O4 -1°; C2-C3-O4-C5 175°; C3-O4-C5-C6 170°; C5-C6-C7-C8 -106°; C6-C7-C8-C9 -99°     3.7
4          C1-C2-C3-O4 120°; C2-C3-O4-C5 77°; C3-O4-C5-C6 -152°; C5-C6-C7-C8 110°; C6-C7-C8-C9 -71°     3.9
5          C1-C2-C3-O4 124°; C2-C3-O4-C5 175°; C3-O4-C5-C6 170°; C5-C6-C7-C8 -114°; C6-C7-C8-C9 74°     4.5